# Electron affinities of radicals (calculated, isolated molecules, 298.15 K, ±0.5 kcal/mol)

radical                  anion                     electron affinity (kcal/mol)
[CH2]C(=O)OCC(C)C(C)=O   [CH2-]C(=O)OCC(C)C(C)=O   48.9
[CH2]C(=O)C(C)COC(C)=O   [CH2-]C(=O)C(C)COC(C)=O   48.3
CSc1cccc(C(=O)[CH]CO)c1  CSc1cccc(C(=O)[CH-]CO)c1  57.3
CSc1cccc(C(=O)CC[O])c1   CSc1cccc(C(=O)CC[O-])c1   57.4